# Calculated conformers (isolated molecules, atoms numbered as in the SMILES, hydrogens last, machine-learned potential, ±0.1 kcal/mol)

## C=C(F)/C=C\c1ccc([N+](=O)[O-])cc1

| conformer | shape | ΔE (kcal/mol) |
| --- | --- | --- |
| 1 | C1-C2-C4-C5 174°; C4-C5-C6-C7 -44°; C8-C9-N10-O11 178° | 0.00 |
| 2 | C1-C2-C4-C5 37°; C4-C5-C6-C7 45°; C8-C9-N10-O11 -1° | 1.23 |

## C=C(F)/C=C/c1ccco1

| conformer | shape | ΔE (kcal/mol) |
| --- | --- | --- |
| 1 | C1-C2-C4-C5 180°; C4-C5-C6-C7 179° | 0.00 |
| 2 | C1-C2-C4-C5 -180°; C4-C5-C6-C7 1° | 1.55 |
| 3 | C1-C2-C4-C5 -27°; C4-C5-C6-C7 178° | 3.14 |
| 4 | C1-C2-C4-C5 24°; C4-C5-C6-C7 3° | 4.42 |

## C=C(N)/C=C\B(O)O

| conformer | shape | ΔE (kcal/mol) |
| --- | --- | --- |
| 1 | C1-C2-N3-H11 -8°; C1-C2-C4-C5 -156°; C4-C5-B6-O7 1°; C5-B6-O7-H15 -6°; C5-B6-O8-H16 -178° | 0.00 |
| 2 | C1-C2-N3-H11 -8°; C1-C2-C4-C5 -157°; C4-C5-B6-O7 3°; C5-B6-O7-H15 -6°; C5-B6-O8-H16 1° | 2.77 |